**Computed geometry (isolated molecules, Å, at the energy minimum)**

CS(=O)(=O)N1C[C@H](Cc2ccccc2)CC1=O, C12H15NO3S

32
C12H15NO3S
H 1.100 -1.275 1.469
C 2.232 1.124 -0.536
H -2.640 2.140 -1.284
N 1.196 -0.956 -0.605
H -0.851 -1.088 -2.543
C -0.478 1.096 1.122
S 0.535 -2.373 -1.187
H -3.205 -0.839 1.740
C 0.912 1.347 1.650
C 2.050 0.633 0.902
C 1.790 -0.873 0.731
C -1.026 -1.843 -1.783
C -2.585 -0.099 1.254
C -0.985 1.814 0.036
H 0.948 1.033 2.695
C 1.425 0.168 -1.386
H 1.119 2.419 1.635
H -4.076 0.440 -0.196
C -1.297 0.139 1.723
H -0.377 2.574 -0.438
O 1.313 -2.841 -2.281
H 1.919 2.150 -0.710
O 0.362 -3.184 -0.023
C -3.074 0.619 0.168
H 2.714 -1.450 0.771
C -2.268 1.575 -0.442
H -1.496 -2.727 -2.209
H 3.272 1.033 -0.858
H -1.602 -1.452 -0.949
O 1.042 0.328 -2.519
H 2.962 0.782 1.478
H -0.930 -0.415 2.577

Rotational constants (GHz): 0.619, 0.421, 0.352

Oc1cc(-c2cccs2)ccn1, C9H7NOS

19
C9H7NOS
C -2.914 -1.665 -0.137
C 2.431 0.942 1.059
C 1.356 0.082 1.159
C 0.557 0.976 -0.910
N 2.604 1.804 0.047
H 2.665 3.135 -1.743
C 0.383 0.095 0.149
S -0.770 -2.239 1.124
C -0.786 -0.785 0.200
H -3.920 -1.711 -0.522
H -2.843 -3.513 1.058
H -0.131 1.023 -1.739
C 1.679 1.803 -0.898
H 3.195 0.955 1.824
C -2.379 -2.614 0.688
C -2.000 -0.618 -0.418
O 1.844 2.662 -1.925
H 1.264 -0.573 2.014
H -2.235 0.240 -1.030

Rotational constants (GHz): 2.217, 0.478, 0.399

CO[C@H]1CS[C@H](C(=O)O)N1, C5H9NO3S

19
C5H9NO3S
H 2.221 3.497 -0.038
H 0.730 -2.521 1.517
C -0.158 -0.778 -0.221
O 1.940 1.336 0.661
O -0.784 -1.938 0.226
O 1.301 3.289 -0.245
S -0.228 1.138 -2.081
H -1.713 0.323 0.419
N -0.701 0.398 0.462
H -0.565 -1.557 2.257
C -0.420 -0.625 -1.720
C -0.345 -2.328 1.520
H -0.877 -3.241 1.767
H -1.433 -0.956 -1.943
C -0.290 1.565 -0.256
H -0.985 2.387 -0.117
H 0.291 -1.199 -2.307
H 0.916 -0.802 -0.024
C 1.102 2.010 0.126

Rotational constants (GHz): 1.839, 0.860, 0.658

CC(C)/C=C/C=C/C=C/P(C)C, C11H19P

31
C11H19P
H -4.960 1.018 0.367
C -2.878 -0.771 0.468
C 3.023 0.747 -0.260
H -0.411 -0.417 1.476
C -0.485 -0.211 0.413
H 6.058 2.865 0.339
H -4.166 -0.735 -1.202
H 4.925 2.769 -1.023
C 0.619 0.183 -0.252
C -1.783 -0.385 -0.203
H 6.727 0.173 -0.316
H -1.855 -0.186 -1.268
C -4.682 -2.420 0.021
H -6.238 -0.169 0.075
C -4.233 -0.967 -0.136
H -5.318 -0.213 1.579
H -5.672 -2.567 -0.411
H 0.554 0.391 -1.316
H -4.733 -2.689 1.077
C 1.910 0.346 0.380
H -2.796 -0.966 1.535
H 4.376 3.353 0.561
H 5.471 -1.051 -0.513
H -3.986 -3.101 -0.467
C -5.248 -0.023 0.507
H 5.529 0.341 -1.614
P 4.608 0.934 0.593
H 2.967 0.969 -1.325
H 1.966 0.125 1.442
C 5.683 0.015 -0.584
C 5.029 2.643 0.056

Rotational constants (GHz): 3.143, 0.170, 0.165

CC(C)/C=C/C=C/C=C\P(C)C, C11H19P

31
C11H19P
C 1.379 -1.674 0.918
C 0.619 -0.623 0.275
H 0.919 -2.119 1.795
H 3.042 -3.601 -2.093
P 3.501 -1.522 -0.922
C 2.584 -2.130 0.523
H -3.013 0.718 1.389
H 4.659 -2.997 -2.465
C -0.587 -0.219 0.722
H -4.272 2.980 1.765
H 3.045 -2.925 1.105
H -4.303 4.188 0.481
C -4.692 1.733 -0.670
C -1.363 0.833 0.102
H 5.864 -0.979 -0.864
H -4.488 0.984 -1.433
H -5.282 1.261 0.118
H -2.816 2.742 -0.910
H 4.360 -3.829 -0.926
C 5.108 -1.164 -0.101
H -5.297 2.523 -1.114
C -2.574 1.219 0.528
H -0.922 1.326 -0.759
C -3.397 2.304 -0.095
C 3.935 -3.148 -1.665
H 1.052 -0.150 -0.599
C -3.705 3.395 0.929
H -2.791 3.833 1.327
H -1.015 -0.700 1.597
H 5.436 -1.992 0.530
H 5.014 -0.267 0.510

Rotational constants (GHz): 2.288, 0.194, 0.193